Calculated conformers (isolated molecules, atoms numbered as in the SMILES, hydrogens last, ±0.4 kJ/mol)

CCO[C@@H]1CCCC[C@@H](O)C1

{"conformer": "1", "shape": "C1-C2-O3-C4 -179°; C2-O3-C4-C5 -161°; C8-C9-O10-H27 -59°", "energy_above_the_lowest_kj_per_mol": 0.0}
{"conformer": "2", "shape": "C1-C2-O3-C4 170°; C2-O3-C4-C5 -172°; C8-C9-O10-H27 -53°", "energy_above_the_lowest_kj_per_mol": 0.7}
{"conformer": "3", "shape": "C1-C2-O3-C4 -172°; C2-O3-C4-C5 -66°; C8-C9-O10-H27 179°", "energy_above_the_lowest_kj_per_mol": 1.5}
{"conformer": "4", "shape": "C1-C2-O3-C4 -177°; C2-O3-C4-C5 -161°; C8-C9-O10-H27 66°", "energy_above_the_lowest_kj_per_mol": 3.0}
{"conformer": "5", "shape": "C1-C2-O3-C4 -176°; C2-O3-C4-C5 -156°; C8-C9-O10-H27 -54°", "energy_above_the_lowest_kj_per_mol": 4.2}

CCO[C@@H]1CCCC[C@@H](OCC2CSC2)C1

{"conformer": "1", "shape": "C1-C2-O3-C4 180°; C2-O3-C4-C5 -82°; C8-C9-O10-C11 -159°; C9-O10-C11-C12 -176°; O10-C11-C12-C13 -53°", "energy_above_the_lowest_kj_per_mol": 0.0}
{"conformer": "2", "shape": "C1-C2-O3-C4 -180°; C2-O3-C4-C5 -82°; C8-C9-O10-C11 -65°; C9-O10-C11-C12 -172°; O10-C11-C12-C13 -56°", "energy_above_the_lowest_kj_per_mol": 1.8}
{"conformer": "3", "shape": "C1-C2-O3-C4 82°; C2-O3-C4-C5 -152°; C8-C9-O10-C11 -75°; C9-O10-C11-C12 -169°; O10-C11-C12-C13 67°", "energy_above_the_lowest_kj_per_mol": 4.6}
{"conformer": "4", "shape": "C1-C2-O3-C4 178°; C2-O3-C4-C5 -152°; C8-C9-O10-C11 -68°; C9-O10-C11-C12 -174°; O10-C11-C12-C13 64°", "energy_above_the_lowest_kj_per_mol": 5.8}
{"conformer": "5", "shape": "C1-C2-O3-C4 -84°; C2-O3-C4-C5 -83°; C8-C9-O10-C11 -82°; C9-O10-C11-C12 180°; O10-C11-C12-C13 54°", "energy_above_the_lowest_kj_per_mol": 6.5}